## Calculated enthalpies of isomers (isolated molecules, 298.15 K, ±0.011 eV)

### C19H36N2O2S

isomer: ΔH relative to the lowest isomer listed (eV)
CN1CCC[C@H](COC2CCCCC2)C[C@@]1(N)OC1CCSCC1: 0.000
CN1CCC[C@H](COC2CCCCC2)C[C@]1(N)OC1CCSCC1: 0.019

### C9H19NO5S

COCO[C@]1(S(C)(=O)=O)CC[C@](C)(O)[C@@H]1N: 0.000
COCO[C@]1(S(C)(=O)=O)CC[C@@](C)(O)[C@H]1N: 0.025
COCO[C@]1(S(C)(=O)=O)CC[C@@](C)(O)[C@@H]1N: 0.138
COCO[C@]1(S(C)(=O)=O)CC[C@](C)(O)[C@H]1N: 0.239

### C10H17F3O4

CO[C@H]1C[C@H](C)C[C@H](OCO)[C@@H]1OC(F)(F)F: 0.000
CO[C@H]1C[C@H](C)C[C@H](OCO)[C@H]1OC(F)(F)F: 0.034
CO[C@H]1C[C@H](C)C[C@@H](OCO)[C@H]1OC(F)(F)F: 0.105
CO[C@H]1C[C@@H](C)C[C@H](OCO)[C@H]1OC(F)(F)F: 0.142

### C7H15BO2

CC(C)(C)/C=C/CB(O)O: 0.000
CC(C)(C)/C=C\CB(O)O: 0.153